Calculated bond lengths and angles (gas phase, atoms numbered as in the SMILES, hydrogens last)

O=C(Nc1ccccc1)NS(=O)(=O)c1nnsc1OC(F)(F)F

{"bond": "O1=C2", "length_angstrom": 1.208}
{"bond": "C2-N3", "length_angstrom": 1.354}
{"bond": "N3-C4", "length_angstrom": 1.409}
{"bond": "C4:C5", "length_angstrom": 1.394}
{"bond": "C5:C6", "length_angstrom": 1.392}
{"bond": "C6:C7", "length_angstrom": 1.389}
{"bond": "C7:C8", "length_angstrom": 1.391}
{"bond": "C8:C9", "length_angstrom": 1.386}
{"bond": "C2-N10", "length_angstrom": 1.428}
{"bond": "N10-S11", "length_angstrom": 1.639}
{"bond": "S11=O12", "length_angstrom": 1.425}
{"bond": "S11=O13", "length_angstrom": 1.415}
{"bond": "S11-C14", "length_angstrom": 1.761}
{"bond": "C14:N15", "length_angstrom": 1.362}
{"bond": "N15:N16", "length_angstrom": 1.279}
{"bond": "N16:S17", "length_angstrom": 1.692}
{"bond": "S17:C18", "length_angstrom": 1.705}
{"bond": "C18-O19", "length_angstrom": 1.352}
{"bond": "O19-C20", "length_angstrom": 1.371}
{"bond": "C20-F21", "length_angstrom": 1.309}
{"bond": "C20-F22", "length_angstrom": 1.328}
{"bond": "C20-F23", "length_angstrom": 1.323}
{"bond": "C9:C4", "length_angstrom": 1.396}
{"bond": "C18:C14", "length_angstrom": 1.376}
{"bond": "N3-H24", "length_angstrom": 1.010}
{"bond": "C5-H25", "length_angstrom": 1.077}
{"bond": "C6-H26", "length_angstrom": 1.081}
{"bond": "C7-H27", "length_angstrom": 1.080}
{"bond": "C8-H28", "length_angstrom": 1.081}
{"bond": "C9-H29", "length_angstrom": 1.083}
{"bond": "N10-H30", "length_angstrom": 1.012}

{"angle": "O1-C2-N3", "value_degrees": 127.6}
{"angle": "O1-C2-N10", "value_degrees": 119.0}
{"angle": "N3-C2-N10", "value_degrees": 113.4}
{"angle": "C2-N3-C4", "value_degrees": 127.3}
{"angle": "N3-C4-C5", "value_degrees": 123.7}
{"angle": "N3-C4-C9", "value_degrees": 116.2}
{"angle": "C5-C4-C9", "value_degrees": 120.1}
{"angle": "C4-C5-C6", "value_degrees": 118.9}
{"angle": "C5-C6-C7", "value_degrees": 121.3}
{"angle": "C6-C7-C8", "value_degrees": 119.3}
{"angle": "C7-C8-C9", "value_degrees": 120.1}
{"angle": "C8-C9-C4", "value_degrees": 120.2}
{"angle": "C2-N10-S11", "value_degrees": 125.1}
{"angle": "N10-S11-O12", "value_degrees": 108.0}

COc1ccc(/C=N/CC2CC2)cc1

{"bond": "C1-O2", "length_angstrom": 1.415}
{"bond": "O2-C3", "length_angstrom": 1.357}
{"bond": "C3:C4", "length_angstrom": 1.401}
{"bond": "C4:C5", "length_angstrom": 1.379}
{"bond": "C5:C6", "length_angstrom": 1.402}
{"bond": "C6-C7", "length_angstrom": 1.465}
{"bond": "C7=N8", "length_angstrom": 1.271}
{"bond": "N8-C9", "length_angstrom": 1.450}
{"bond": "C9-C10", "length_angstrom": 1.504}
{"bond": "C10-C11", "length_angstrom": 1.500}
{"bond": "C11-C12", "length_angstrom": 1.506}
{"bond": "C6:C13", "length_angstrom": 1.389}
{"bond": "C13:C14", "length_angstrom": 1.395}
{"bond": "C14:C3", "length_angstrom": 1.390}
{"bond": "C12-C10", "length_angstrom": 1.499}
{"bond": "C1-H15", "length_angstrom": 1.084}
{"bond": "C1-H16", "length_angstrom": 1.091}
{"bond": "C1-H17", "length_angstrom": 1.091}
{"bond": "C4-H18", "length_angstrom": 1.081}
{"bond": "C5-H19", "length_angstrom": 1.081}
{"bond": "C7-H20", "length_angstrom": 1.098}
{"bond": "C9-H21", "length_angstrom": 1.092}
{"bond": "C9-H22", "length_angstrom": 1.100}
{"bond": "C10-H23", "length_angstrom": 1.081}
{"bond": "C11-H24", "length_angstrom": 1.080}
{"bond": "C11-H25", "length_angstrom": 1.079}
{"bond": "C12-H26", "length_angstrom": 1.079}
{"bond": "C12-H27", "length_angstrom": 1.081}
{"bond": "C13-H28", "length_angstrom": 1.083}
{"bond": "C14-H29", "length_angstrom": 1.079}

{"angle": "C1-O2-C3", "value_degrees": 116.9}
{"angle": "O2-C3-C4", "value_degrees": 115.6}
{"angle": "O2-C3-C14", "value_degrees": 124.4}
{"angle": "C4-C3-C14", "value_degrees": 120.0}
{"angle": "C3-C4-C5", "value_degrees": 120.2}
{"angle": "C4-C5-C6", "value_degrees": 120.5}
{"angle": "C5-C6-C7", "value_degrees": 121.7}
{"angle": "C5-C6-C13", "value_degrees": 118.7}
{"angle": "C7-C6-C13", "value_degrees": 119.6}
{"angle": "C6-C7-N8", "value_degrees": 123.0}
{"angle": "C7-N8-C9", "value_degrees": 116.9}
{"angle": "N8-C9-C10", "value_degrees": 110.5}
{"angle": "C9-C10-C11", "value_degrees": 118.7}
{"angle": "C9-C10-C12", "value_degrees": 118.6}

CP(C)[C@]1(Nc2cc3cnnc(O)c3o2)CC[C@H]1CCO

{"bond": "C1-P2", "length_angstrom": 1.834}
{"bond": "P2-C3", "length_angstrom": 1.835}
{"bond": "P2-C4", "length_angstrom": 1.865}
{"bond": "C4-N5", "length_angstrom": 1.469}
{"bond": "N5-C6", "length_angstrom": 1.366}
{"bond": "C6:C7", "length_angstrom": 1.367}
{"bond": "C7:C8", "length_angstrom": 1.432}
{"bond": "C8:C9", "length_angstrom": 1.406}
{"bond": "C9:N10", "length_angstrom": 1.322}
{"bond": "N10:N11", "length_angstrom": 1.343}
{"bond": "N11:C12", "length_angstrom": 1.321}
{"bond": "C12-O13", "length_angstrom": 1.344}
{"bond": "C12:C14", "length_angstrom": 1.386}
{"bond": "C14:O15", "length_angstrom": 1.361}
{"bond": "C4-C16", "length_angstrom": 1.553}
{"bond": "C16-C17", "length_angstrom": 1.541}
{"bond": "C17-C18", "length_angstrom": 1.541}
{"bond": "C18-C19", "length_angstrom": 1.516}
{"bond": "C19-C20", "length_angstrom": 1.520}
{"bond": "C20-O21", "length_angstrom": 1.426}
{"bond": "C18-C4", "length_angstrom": 1.568}
{"bond": "O15:C6", "length_angstrom": 1.368}
{"bond": "C14:C8", "length_angstrom": 1.380}
{"bond": "C1-H22", "length_angstrom": 1.090}
{"bond": "C1-H23", "length_angstrom": 1.090}
{"bond": "C1-H24", "length_angstrom": 1.088}
{"bond": "C3-H25", "length_angstrom": 1.090}
{"bond": "C3-H26", "length_angstrom": 1.090}
{"bond": "C3-H27", "length_angstrom": 1.088}
{"bond": "N5-H28", "length_angstrom": 1.016}
{"bond": "C7-H29", "length_angstrom": 1.075}
{"bond": "C9-H30", "length_angstrom": 1.080}
{"bond": "O13-H31", "length_angstrom": 0.966}
{"bond": "C16-H32", "length_angstrom": 1.084}
{"bond": "C16-H33", "length_angstrom": 1.088}
{"bond": "C17-H34", "length_angstrom": 1.088}
{"bond": "C17-H35", "length_angstrom": 1.089}
{"bond": "C18-H36", "length_angstrom": 1.093}
{"bond": "C19-H37", "length_angstrom": 1.094}
{"bond": "C19-H38", "length_angstrom": 1.092}
{"bond": "C20-H39", "length_angstrom": 1.094}
{"bond": "C20-H40", "length_angstrom": 1.089}
{"bond": "O21-H41", "length_angstrom": 0.967}

{"angle": "C1-P2-C3", "value_degrees": 98.8}
{"angle": "C1-P2-C4", "value_degrees": 103.6}
{"angle": "C3-P2-C4", "value_degrees": 103.0}
{"angle": "P2-C4-N5", "value_degrees": 110.4}
{"angle": "P2-C4-C16", "value_degrees": 122.7}
{"angle": "P2-C4-C18", "value_degrees": 113.8}
{"angle": "N5-C4-C16", "value_degrees": 111.8}
{"angle": "N5-C4-C18", "value_degrees": 108.0}
{"angle": "C16-C4-C18", "value_degrees": 87.6}
{"angle": "C4-N5-C6", "value_degrees": 122.2}
{"angle": "N5-C6-C7", "value_degrees": 131.3}
{"angle": "N5-C6-O15", "value_degrees": 116.5}
{"angle": "C7-C6-O15", "value_degrees": 112.1}
{"angle": "C6-C7-C8", "value_degrees": 105.3}

CC(=O)OCOC(=O)[C@H](O)C(C)=O

{"bond": "C1-C2", "length_angstrom": 1.495}
{"bond": "C2=O3", "length_angstrom": 1.201}
{"bond": "C2-O4", "length_angstrom": 1.361}
{"bond": "O4-C5", "length_angstrom": 1.400}
{"bond": "C5-O6", "length_angstrom": 1.426}
{"bond": "O6-C7", "length_angstrom": 1.348}
{"bond": "C7=O8", "length_angstrom": 1.198}
{"bond": "C7-C9", "length_angstrom": 1.525}
{"bond": "C9-O10", "length_angstrom": 1.384}
{"bond": "C9-C11", "length_angstrom": 1.539}
{"bond": "C11-C12", "length_angstrom": 1.496}
{"bond": "C11=O13", "length_angstrom": 1.210}
{"bond": "C1-H14", "length_angstrom": 1.084}
{"bond": "C1-H15", "length_angstrom": 1.088}
{"bond": "C1-H16", "length_angstrom": 1.088}
{"bond": "C5-H17", "length_angstrom": 1.084}
{"bond": "C5-H18", "length_angstrom": 1.086}
{"bond": "C9-H19", "length_angstrom": 1.093}
{"bond": "O10-H20", "length_angstrom": 0.968}
{"bond": "C12-H21", "length_angstrom": 1.091}
{"bond": "C12-H22", "length_angstrom": 1.090}
{"bond": "C12-H23", "length_angstrom": 1.085}

{"angle": "C1-C2-O3", "value_degrees": 126.4}
{"angle": "C1-C2-O4", "value_degrees": 110.6}
{"angle": "O3-C2-O4", "value_degrees": 123.0}
{"angle": "C2-O4-C5", "value_degrees": 115.1}
{"angle": "O4-C5-O6", "value_degrees": 106.7}
{"angle": "C5-O6-C7", "value_degrees": 113.9}
{"angle": "O6-C7-O8", "value_degrees": 124.0}
{"angle": "O6-C7-C9", "value_degrees": 110.6}
{"angle": "O8-C7-C9", "value_degrees": 125.3}
{"angle": "C7-C9-O10", "value_degrees": 111.1}
{"angle": "C7-C9-C11", "value_degrees": 108.4}
{"angle": "O10-C9-C11", "value_degrees": 110.5}
{"angle": "C9-C11-C12", "value_degrees": 118.9}
{"angle": "C9-C11-O13", "value_degrees": 117.4}